## Geometry (computed, gas phase, Å, at the energy minimum)

44
C13H24ClN3O3
H 2.163 2.191 -3.102
H 2.792 -2.324 3.024
C -0.435 0.396 -0.554
H 0.484 0.547 2.585
H 1.129 2.743 -0.951
H -0.842 -0.389 3.295
H 1.378 -0.233 0.308
H -2.363 -0.520 -0.411
H 2.909 0.833 -2.253
C 0.877 -2.132 2.132
C -1.799 3.550 0.727
C 0.685 -1.839 -0.927
H 2.382 -0.648 2.563
H -2.251 3.316 1.689
H -2.440 4.225 0.168
N 1.452 1.795 -1.125
H -2.225 0.629 -1.732
H 1.251 -2.646 -0.453
H 2.815 -1.814 1.326
Cl -0.908 -0.844 -3.766
H -0.830 4.030 0.899
C -0.426 -0.013 2.360
H -0.315 -3.133 -2.334
C 0.423 -0.718 0.087
C -0.579 -2.422 -1.552
H -0.229 1.550 -2.219
C 2.508 1.836 -2.126
C -0.795 1.437 0.524
C 2.306 -1.697 2.283
H 3.300 2.494 -1.770
C -1.702 -0.167 -1.205
H -1.152 -2.953 -0.795
H -2.219 0.379 1.517
H 0.143 1.915 0.836
O -1.644 2.385 -0.065
H 1.312 -1.427 -1.718
H -1.219 -2.736 1.807
C -0.125 -1.212 1.439
N -1.373 0.894 1.739
O 0.487 -3.200 2.563
H -2.467 -1.796 -2.352
O -1.339 -1.925 1.289
N 0.376 1.002 -1.616
C -1.496 -1.359 -2.134
SMILES: CNN[C@@]12C[C@@H](Cl)CC[C@@H]1[C@@](O)(C(C)=O)CN[C@@H]2OC

44
C13H24ClN3O3
H -0.589 2.667 4.212
C -0.155 0.004 0.685
H 2.287 -0.249 -1.433
N -0.159 1.442 2.595
H -2.034 0.305 -2.230
Cl -3.433 0.312 1.856
C 0.274 -1.061 -1.622
C -2.545 -0.975 0.949
C 0.641 0.498 -3.694
O -0.328 -2.311 -1.347
N 1.884 -1.443 0.205
N -0.467 1.340 1.204
H -3.818 -0.562 -0.721
H 3.966 -0.109 0.726
C 3.423 0.624 1.320
H 0.118 1.999 0.695
H -0.104 1.263 -3.472
H -3.026 -1.889 1.287
H -0.744 3.496 2.649
C -0.903 2.548 3.176
H -0.978 -0.932 2.422
C -1.879 0.278 -1.148
H 1.355 -0.715 2.059
H 3.900 1.597 1.240
H 1.454 -2.331 0.429
C 1.313 -0.385 1.014
H -0.723 -2.027 1.055
H 0.836 1.627 2.688
H 0.139 0.994 -1.167
H 3.428 0.301 2.365
H 1.580 0.822 -3.250
C 0.184 -0.815 -3.126
C -2.770 -0.802 -0.544
C -1.073 -1.032 1.341
O -0.242 -1.703 -3.838
H 0.744 0.404 -4.771
O 2.093 0.783 0.857
H -0.517 -2.693 -2.219
H -2.562 -1.761 -1.014
H 2.212 -1.986 -1.774
C 1.751 -1.173 -1.214
H -2.183 1.247 -0.753
C -0.388 0.090 -0.838
H -1.963 2.313 3.149
SMILES: CNN[C@@]12C[C@@H](Cl)CC[C@@H]1[C@@](O)(C(C)=O)CN[C@H]2OC

44
C13H24ClN3O3
H 1.456 1.430 0.830
C 1.157 1.333 -1.216
Cl 1.157 -2.998 1.791
H 2.956 1.701 -1.787
C -3.249 1.749 1.382
H -3.470 2.295 0.467
H -0.586 -0.664 -2.539
H -0.545 0.806 -3.517
H 0.254 -1.744 -0.266
C -1.114 1.134 0.622
C -0.070 2.250 -1.224
H -0.240 2.650 -2.222
H -2.834 2.440 2.122
H 0.184 3.098 -0.584
H -1.967 -2.759 -1.524
O 2.370 0.090 -2.814
H -1.566 0.866 -1.305
H 1.524 -1.423 3.451
C 1.377 -1.300 2.381
C -0.083 -0.008 0.686
H -0.751 -0.972 2.496
O 2.286 2.191 -1.293
H -2.397 -1.295 0.374
C -1.804 -3.035 -0.476
C 0.134 -0.450 2.142
H 2.874 0.198 2.288
H 3.305 0.097 -0.128
N -1.581 -1.895 0.396
N -1.294 1.648 -0.719
O -2.340 0.688 1.138
H 3.457 -1.408 1.864
H 0.259 0.451 2.751
C 1.233 0.598 0.150
H -0.941 -3.700 -0.424
H 2.246 -1.279 -0.309
C 1.254 0.397 -2.440
H -2.671 -3.582 -0.111
H -4.154 1.300 1.779
C 0.038 -0.057 -3.192
C 2.407 -0.369 0.274
H -0.734 1.963 1.237
N -0.521 -1.089 -0.210
H 0.357 -0.628 -4.059
C 2.625 -0.717 1.741
SMILES: CNN[C@@]12C[C@@H](Cl)CC[C@H]1[C@@](O)(C(C)=O)CN[C@H]2OC

31
C12H13F3O3
C -1.613 3.087 -1.599
C -0.589 -1.128 -2.705
H -0.992 2.771 -2.433
C 1.161 -1.198 -1.143
C -1.622 0.724 1.816
F -1.285 -2.136 -2.166
H 1.867 0.588 -0.248
C -1.752 -0.224 2.820
C -0.528 0.702 0.950
H -2.597 -0.190 3.492
C -0.431 1.781 -0.075
F -1.444 -0.295 -3.274
H 3.143 -0.607 1.590
H 3.671 -0.993 -0.048
O 0.121 -0.450 -1.801
C 0.453 -0.298 1.067
O 0.579 2.357 -0.397
H -2.644 3.206 -1.911
C 2.846 -1.082 0.657
F 0.176 -1.666 -3.664
H 0.774 -2.177 -0.854
C 1.600 -0.413 0.083
H -1.221 4.015 -1.192
O -1.634 2.069 -0.592
H 1.991 -1.324 -1.838
C 0.291 -1.251 2.072
C -0.790 -1.216 2.946
H -0.877 -1.966 3.719
H 2.692 -2.144 0.851
H -2.368 1.495 1.694
H 1.023 -2.039 2.181
SMILES: COC(=O)c1ccccc1[C@@H](C)COC(F)(F)F

29
C14H13ClO
C 1.914 -0.211 -0.398
C 0.530 0.906 1.392
H -1.422 -1.546 -0.259
C -2.725 1.208 -1.743
C -1.471 -0.653 -0.868
O 1.702 -1.039 -2.588
C -0.028 0.941 2.664
C -2.664 0.056 -0.968
H 0.312 1.705 0.695
C -1.591 1.646 -2.421
C -0.330 -0.215 -1.535
H 1.269 -1.942 3.890
H 0.778 -1.939 -0.965
H -0.666 1.757 2.968
C -0.399 0.940 -2.316
C 1.611 -1.169 1.907
H 2.868 -0.740 -0.400
C 1.355 -0.146 0.995
H 0.485 1.277 -2.841
C 0.981 -0.940 -1.366
H 2.254 -1.991 1.620
H -1.636 2.538 -3.030
H -3.652 1.760 -1.823
H 2.090 0.791 -0.791
H -3.542 -0.291 -0.442
Cl -0.442 -0.054 5.140
C 0.245 -0.092 3.550
C 1.063 -1.151 3.184
H 1.113 -1.406 -3.250
SMILES: O[C@@H](Cc1ccc(Cl)cc1)c1ccccc1